# Enthalpies of homolysis, calculated (isolated molecules, 298.15 K, from a machine-learned potential, ±0.5 kcal/mol)

## CCN(C)C(C)=O

bond	radicals formed	enthalpy of homolysis (kcal/mol)
C-C	[CH3] (methyl radical) + [CH2]N(C)C(C)=O	81.4
C-N	[CH2]C (ethyl radical) + C[N]C(C)=O	89.0
C-N	CC[N]C(C)=O + [CH3] (methyl radical)	88.6
C-N	CC[N]C + C[C]=O (acetyl radical)	89.8
C-C	CCN(C)[C]=O + [CH3] (methyl radical)	85.8
C-H	[CH2]CN(C)C(C)=O + [H] (hydrogen atom)	102.1
C-H	C[CH]N(C)C(C)=O + [H] (hydrogen atom)	92.3
C-H	[CH2]N(CC)C(C)=O + [H] (hydrogen atom)	91.3
C-H	[CH2]C(=O)N(C)CC + [H] (hydrogen atom)	98.9

## CN(C)C(=O)CC(F)(F)F

bond	radicals formed	enthalpy of homolysis (kcal/mol)
C-N	[CH3] (methyl radical) + C[N]C(=O)CC(F)(F)F	88.4
C-N	C[N]C + O=[C]CC(F)(F)F	91.1
C-C	CN(C)[C]=O + [CH2]C(F)(F)F	84.6
C-C	[CH2]C(=O)N(C)C + F[C](F)F	94.8
C-F	CN(C)C(=O)C[C](F)F + [F] (fluorine atom)	126.8
C-H	[CH2]N(C)C(=O)CC(F)(F)F + [H] (hydrogen atom)	92.9
C-H	CN(C)C(=O)[CH]C(F)(F)F + [H] (hydrogen atom)	100.6

## CN(C)C(=O)CC1CC1

bond	radicals formed	enthalpy of homolysis (kcal/mol)
C-N	[CH3] (methyl radical) + C[N]C(=O)CC1CC1	87.8
C-N	C[N]C + O=[C]CC1CC1	89.5
C-C	CN(C)[C]=O + [CH2]C1CC1	81.3
C-C	[CH2]C(=O)N(C)C + [CH]1CC1	94.8
C-H	[CH2]N(C)C(=O)CC1CC1 + [H] (hydrogen atom)	93.1
C-H	CN(C)C(=O)[CH]C1CC1 + [H] (hydrogen atom)	90.9
C-H	CN(C)C(=O)C[C]1CC1 + [H] (hydrogen atom)	105.7
C-H	CN(C)C(=O)CC1[CH]C1 + [H] (hydrogen atom)	108.6

## CN(C)C(=O)CC1CO1

bond	radicals formed	enthalpy of homolysis (kcal/mol)
C-N	[CH3] (methyl radical) + C[N]C(=O)CC1CO1	89.1
C-N	C[N]C + O=[C]CC1CO1	91.4
C-C	CN(C)[C]=O + [CH2]C1CO1	82.8
C-C	[CH2]C(=O)N(C)C + [CH]1CO1	93.2
C-H	[CH2]N(C)C(=O)CC1CO1 + [H] (hydrogen atom)	92.4
C-H	CN(C)C(=O)[CH]C1CO1 + [H] (hydrogen atom)	93.7
C-H	CN(C)C(=O)C[C]1CO1 + [H] (hydrogen atom)	102.3
C-H	CN(C)C(=O)CC1[CH]O1 + [H] (hydrogen atom)	104.2

## CN(C)C(=O)CCC#N

bond	radicals formed	enthalpy of homolysis (kcal/mol)
C-N	[CH3] (methyl radical) + C[N]C(=O)CCC#N	89.5
C-N	C[N]C + N#CCC[C]=O	92.3
C-C	CN(C)[C]=O + [CH2]CC#N	86.9
C-C	[CH2]C(=O)N(C)C + [CH2]C#N	81.1
C-C	[CH2]CC(=O)N(C)C + [C]#N	121.8
C-H	[CH2]N(C)C(=O)CCC#N + [H] (hydrogen atom)	93.7
C-H	CN(C)C(=O)[CH]CC#N + [H] (hydrogen atom)	96.5
C-H	CN(C)C(=O)C[CH]C#N + [H] (hydrogen atom)	93.5

## CN(C)C(=O)CCCl

bond	radicals formed	enthalpy of homolysis (kcal/mol)
C-N	[CH3] (methyl radical) + C[N]C(=O)CCCl	89.2
C-N	C[N]C + O=[C]CCCl	91.5
C-C	CN(C)[C]=O + [CH2]CCl	85.0
C-C	[CH2]C(=O)N(C)C + [CH2]Cl	86.1
C-Cl	[CH2]CC(=O)N(C)C + [Cl] (chlorine atom)	85.3
C-H	[CH2]N(C)C(=O)CCCl + [H] (hydrogen atom)	92.2
C-H	CN(C)C(=O)[CH]CCl + [H] (hydrogen atom)	96.0
C-H	CN(C)C(=O)C[CH]Cl + [H] (hydrogen atom)	98.3

## CN(C)C(=O)CCO

bond	radicals formed	enthalpy of homolysis (kcal/mol)
C-N	[CH3] (methyl radical) + C[N]C(=O)CCO	89.5
C-N	C[N]C + O=[C]CCO	92.6
C-C	CN(C)[C]=O + [CH2]CO	88.7
C-C	[CH2]C(=O)N(C)C + [CH2]O	87.2
C-O	[CH2]CC(=O)N(C)C + [OH] (hydroxyl radical)	97.8
C-H	[CH2]N(C)C(=O)CCO + [H] (hydrogen atom)	92.3
C-H	CN(C)C(=O)[CH]CO + [H] (hydrogen atom)	97.3
C-H	CN(C)C(=O)C[CH]O + [H] (hydrogen atom)	94.8
O-H	CN(C)C(=O)CC[O] + [H] (hydrogen atom)	108.1

## CN(C)C(=O)CCl

bond	radicals formed	enthalpy of homolysis (kcal/mol)
C-N	[CH3] (methyl radical) + C[N]C(=O)CCl	88.7
C-N	C[N]C + O=[C]CCl	90.3
C-C	CN(C)[C]=O + [CH2]Cl	80.8
C-Cl	[CH2]C(=O)N(C)C + [Cl] (chlorine atom)	78.7
C-H	[CH2]N(C)C(=O)CCl + [H] (hydrogen atom)	92.9
C-H	CN(C)C(=O)[CH]Cl + [H] (hydrogen atom)	94.0